Bond dissociation enthalpies, calculated (isolated molecules, 298.15 K, some bonds left out, ±2 kJ/mol)

O=C(O)CC(=O)C(=O)c1ccc([N+](=O)[O-])cc1:

bond: radicals formed, bond dissociation enthalpy (kJ/mol)
- C-H: O=C(O)CC(=O)C(=O)c1c[c]c([N+](=O)[O-])cc1 + hydrogen atom ([H]), 484.4
- C-H: O=C(O)CC(=O)C(=O)c1[c]cc([N+](=O)[O-])cc1 + hydrogen atom ([H]), 475.6
- O-H: [O]C(=O)CC(=O)C(=O)c1ccc([N+](=O)[O-])cc1 + hydrogen atom ([H]), 469.6
- C-O: O=[C]CC(=O)C(=O)c1ccc([N+](=O)[O-])cc1 + hydroxyl radical ([OH]), 461.4
- C-C: O=[C]C(=O)CC(=O)O + O=[N+]([O-])c1cc[c]cc1, 401.0
- C-H: O=C(O)[CH]C(=O)C(=O)c1ccc([N+](=O)[O-])cc1 + hydrogen atom ([H]), 397.5
- C-C: O=[C]O + [CH2]C(=O)C(=O)c1ccc([N+](=O)[O-])cc1, 355.7
- C-C: [CH2]C(=O)O + O=[C]C(=O)c1ccc([N+](=O)[O-])cc1, 324.8
- C-C: O=[C]CC(=O)O + O=[C]c1ccc([N+](=O)[O-])cc1, 315.4
- C-N: O=C(O)CC(=O)C(=O)c1cc[c]cc1 + O=[N+][O-], 302.1

FC(F)C=CC=Cc1ccncc1:

- C-C: [CH]=CC(F)F + [CH]=Cc1ccncc1, 493.8
- C-C: [CH]=CC=CC(F)F + [c]1ccncc1, 491.1
- C-H: FC(F)[C]=CC=Cc1ccncc1 + hydrogen atom ([H]), 473.8
- C-H: FC(F)C=CC=Cc1[c]cncc1 + hydrogen atom ([H]), 471.2
- C-H: FC(F)C=CC=Cc1c[c]ncc1 + hydrogen atom ([H]), 449.7
- C-H: FC(F)C=CC=[C]c1ccncc1 + hydrogen atom ([H]), 443.8
- C-C: F[CH]F + [CH]=CC=Cc1ccncc1, 442.4
- C-H: FC(F)C=C[C]=Cc1ccncc1 + hydrogen atom ([H]), 430.4
- C-H: FC(F)C=[C]C=Cc1ccncc1 + hydrogen atom ([H]), 411.3
- C-F: fluorine atom ([F]) + F[CH]C=CC=Cc1ccncc1, 407.6
- C-H: F[C](F)C=CC=Cc1ccncc1 + hydrogen atom ([H]), 344.0

CC(=O)OCCCS(C)(=O)=O:

- C-H: [CH2]S(=O)(=O)CCCOC(C)=O + hydrogen atom ([H]), 437.9
- C-H: CC(=O)OCC[CH]S(C)(=O)=O + hydrogen atom ([H]), 419.6
- C-O: acetyl radical (C[C]=O) + CS(=O)(=O)CCC[O], 416.4
- C-H: [CH2]C(=O)OCCCS(C)(=O)=O + hydrogen atom ([H]), 414.6
- C-H: CC(=O)O[CH]CCS(C)(=O)=O + hydrogen atom ([H]), 411.8
- C-H: CC(=O)OC[CH]CS(C)(=O)=O + hydrogen atom ([H]), 409.3
- C-C: methyl radical ([CH3]) + CS(=O)(=O)CCCO[C]=O, 396.6
- C-C: [CH2]COC(C)=O + [CH2]S(C)(=O)=O, 392.4
- C-O: CC([O])=O + [CH2]CCS(C)(=O)=O, 374.6
- C-C: [CH2]OC(C)=O + [CH2]CS(C)(=O)=O, 371.4
- C-S: [CH2]CCOC(C)=O + C[S](=O)=O, 303.1
- C-S: CC(=O)OCCC[S](=O)=O + methyl radical ([CH3]), 297.6

CC1CCN(F)CC1:

- C-H: [CH2]C1CCN(F)CC1 + hydrogen atom ([H]), 426.8
- C-H: CC1[CH]CN(F)CC1 + hydrogen atom ([H]), 420.7
- C-H: C[C]1CCN(F)CC1 + hydrogen atom ([H]), 408.0
- C-H: CC1C[CH]N(F)CC1 + hydrogen atom ([H]), 402.5
- C-C: methyl radical ([CH3]) + FN1CC[CH]CC1, 375.1
- F-N: CC1CC[N]CC1 + fluorine atom ([F]), 303.2

COC(=O)CSCCl:

- C-H: [CH2]OC(=O)CSCCl + hydrogen atom ([H]), 417.8
- C-O: methoxy radical (C[O]) + O=[C]CSCCl, 416.3
- C-H: COC(=O)CS[CH]Cl + hydrogen atom ([H]), 393.6
- C-H: COC(=O)[CH]SCCl + hydrogen atom ([H]), 368.9
- C-O: methyl radical ([CH3]) + [O]C(=O)CSCCl, 368.0
- C-C: CO[C]=O + [CH2]SCCl, 360.9
- C-Cl: [CH2]SCC(=O)OC + chlorine atom ([Cl]), 320.8
- C-S: COC(=O)C[S] + [CH2]Cl, 304.6
- C-S: [CH2]C(=O)OC + [S]CCl, 294.3

N#CC(O)CCc1ccccc1:

- C-C: [C]#N + O[CH]CCc1ccccc1, 478.4
- C-H: N#CC(O)CCc1cc[c]cc1 + hydrogen atom ([H]), 473.4
- C-H: N#CC(O)CCc1c[c]ccc1 + hydrogen atom ([H]), 472.5
- C-H: N#CC(O)CCc1[c]cccc1 + hydrogen atom ([H]), 472.2
- O-H: N#CC([O])CCc1ccccc1 + hydrogen atom ([H]), 448.9
- C-C: [CH2]CC(O)C#N + phenyl radical ([c]1ccccc1), 434.1
- C-H: N#CC(O)[CH]Cc1ccccc1 + hydrogen atom ([H]), 419.4
- C-H: N#CC(O)C[CH]c1ccccc1 + hydrogen atom ([H]), 369.9
- C-H: N#C[C](O)CCc1ccccc1 + hydrogen atom ([H]), 362.6
- C-O: N#C[CH]CCc1ccccc1 + hydroxyl radical ([OH]), 358.5
- C-C: [CH2]C(O)C#N + benzyl radical ([CH2]c1ccccc1), 338.1
- C-C: N#C[CH]O + [CH2]Cc1ccccc1, 336.1

OB(O)C=C(O)Cc1ccco1:

- B-O: hydroxyl radical ([OH]) + O[B]C=C(O)Cc1ccco1, 625.6
- C-B: O[B]O + [CH]=C(O)Cc1ccco1, 521.2
- C-H: OB(O)C=C(O)Cc1[c]cco1 + hydrogen atom ([H]), 502.4
- C-H: OB(O)C=C(O)Cc1c[c]co1 + hydrogen atom ([H]), 501.0
- C-H: OB(O)C=C(O)Cc1cc[c]o1 + hydrogen atom ([H]), 496.6
- C-O: OB(O)C=[C]Cc1ccco1 + hydroxyl radical ([OH]), 473.3
- C-H: OB(O)[C]=C(O)Cc1ccco1 + hydrogen atom ([H]), 463.3
- C-C: [CH2]C(O)=CB(O)O + [c]1ccco1, 415.4
- C-C: O[C]=CB(O)O + [CH2]c1ccco1, 359.5
- O-H: [O]C(=CB(O)O)Cc1ccco1 + hydrogen atom ([H]), 355.0
- C-H: OB(O)C=C(O)[CH]c1ccco1 + hydrogen atom ([H]), 320.0

O=C(O)N(Br)c1ccc([N+](=O)[O-])cc1:

- C-H: O=C(O)N(Br)c1c[c]c([N+](=O)[O-])cc1 + hydrogen atom ([H]), 484.7
- C-H: O=C(O)N(Br)c1[c]cc([N+](=O)[O-])cc1 + hydrogen atom ([H]), 475.8
- O-H: [O]C(=O)N(Br)c1ccc([N+](=O)[O-])cc1 + hydrogen atom ([H]), 452.9
- C-N: O=C(O)[N]Br + O=[N+]([O-])c1cc[c]cc1, 395.6
- C-N: O=C(O)N(Br)c1cc[c]cc1 + O=[N+][O-], 307.5
- C-N: O=[C]O + O=[N+]([O-])c1ccc([N]Br)cc1, 301.9
- Br-N: O=C(O)[N]c1ccc([N+](=O)[O-])cc1 + bromine atom ([Br]), 155.2